# Geometry, computed (gas phase, Å, at the energy minimum)

26
C11H13NO
C -0.3000 1.3028 -2.1559
H -0.0027 -4.1833 2.7957
C 0.0218 -2.6585 1.1776
C 0.5181 -3.3092 2.4372
H 0.4051 -1.1036 2.6961
H 1.3460 -2.8271 -0.5026
H 0.1376 2.7284 0.8754
C 0.7321 0.3421 -0.0374
C -0.1741 2.6376 -0.1550
H 1.5851 -3.3134 2.6053
O 1.4141 0.5859 0.9455
H -0.9864 4.6145 -0.2942
C 1.0283 -2.0775 0.2231
H -0.8499 -3.1060 0.7170
H -1.1883 2.2516 -3.8604
H -0.1945 -1.0580 -1.1798
H 1.9060 -1.7445 0.7740
H -0.0776 0.3947 -2.6999
C -1.1727 3.5481 -2.1491
H -1.6535 4.3666 -2.6658
N 0.5326 -0.9204 -0.5015
C -0.1898 -1.9830 2.5011
H -1.1898 -1.9676 2.9063
C -0.7973 3.6874 -0.8162
C -0.9171 2.3576 -2.8197
C 0.0669 1.4349 -0.8167
SMILES: O=C(NCC1CC1)c1ccccc1

19
C6H8F2N2O
F -2.2400 -0.2291 -0.6063
C 0.5824 -0.2495 0.0808
N 1.0583 0.2925 2.1312
H -0.6021 2.3329 0.0875
H 1.1231 0.7502 3.0217
O 0.8916 -1.0463 -2.1111
C -0.5351 1.8988 1.0828
H 0.5084 -1.0890 -2.9908
C 0.0116 -0.3040 -1.2919
H 1.9246 -2.0376 0.2256
H -0.1329 2.6552 1.7549
H -0.1436 0.7075 -1.6851
C 0.3328 0.6899 1.0612
F -1.7997 -1.0557 -2.5813
N 1.7670 -0.8327 1.9222
C -1.3471 -0.9806 -1.2960
H -1.3275 -1.9864 -0.8804
C 1.4751 -1.1688 0.6729
H -1.5467 1.6526 1.4023
SMILES: Cc1[nH]ncc1[C@@H](O)C(F)F

27
C13H12O2
C -1.7813 1.2106 2.3830
C -0.7820 0.6244 3.0645
H -0.5192 1.9856 -3.5744
C 0.5160 1.8262 -1.7001
C -2.5498 0.8100 -0.0961
H -0.0883 -2.6342 0.2805
O 1.1966 -0.6606 3.1046
C -0.0823 1.3170 -2.8461
C -2.1820 0.9491 1.0453
H -0.5551 0.9645 4.0639
H 1.0076 -2.6334 1.6860
H 2.2178 -2.1331 -0.4147
O -0.3262 -1.0637 1.4961
H 0.5405 2.8933 -1.5298
C 0.1373 -0.4226 2.5720
H 1.5446 1.3640 0.1263
C 0.5608 -2.0237 0.9032
H 0.4374 -1.9855 -2.2893
H -2.3344 1.9935 2.8872
C 1.0820 0.9638 -0.7673
H -0.5656 -0.4628 -3.9475
C -0.1105 -0.0591 -3.0536
C 1.6360 -1.3450 0.0680
H 2.3088 -0.8029 0.7306
C 0.4570 -0.9160 -2.1181
H -2.8256 0.6556 -1.1101
C 1.0599 -0.4149 -0.9641
SMILES: C#C/C=C\C(=O)OCCc1ccccc1

41
C14H23N3O
H 0.2463 -1.5437 -1.1710
C -0.2715 0.4828 -0.6585
H -1.1888 -2.7224 2.9205
H -2.8498 4.0433 2.0591
H 0.1440 2.2422 -1.8315
H 1.8772 -0.3004 1.0879
C -1.3514 -3.2534 1.9840
H -0.2687 1.0829 0.2585
H -1.7828 -0.4204 -1.9132
H 2.1692 -1.8621 0.3114
C -2.7213 2.9889 1.8889
C -2.2829 0.9744 2.1971
H -1.9450 1.3129 -1.6935
C -0.3386 -2.8183 0.9518
C 0.3236 -0.8906 -0.2870
C -1.7109 0.3824 -1.1737
C 3.9510 0.4818 -1.0010
H -0.4911 -3.3514 0.0058
H 3.3151 1.3192 -2.9276
H 4.2475 0.8724 -0.0276
H -2.3647 -3.0494 1.6409
O -0.5005 -1.4276 0.7419
N -2.2741 2.1298 2.8397
H -1.9727 0.0177 2.5794
C 3.3260 1.6100 -1.8770
N -2.7212 1.1351 0.9403
H 2.3997 -0.6834 -1.8930
H -2.7082 -0.8159 0.3347
C 1.9899 1.2737 -1.1801
H 1.9986 1.7855 -0.2107
H 0.6731 -3.0420 1.2998
N -3.0004 2.4390 0.7181
C 1.8004 -0.8490 0.1456
C 0.5770 1.2492 -1.6979
H -3.7810 0.2526 -0.5885
C -2.7989 0.1603 -0.1279
H 4.7594 -0.1130 -1.4192
H 0.5350 0.7387 -2.6659
H -1.2624 -4.3216 2.1752
C 2.5338 -0.1289 -0.9559
H 3.7200 2.6187 -1.7800
SMILES: CCO[C@@H]1C[C@@H]2CC[C@H]2C[C@H]1CCn1cncn1

32
C11H16N2O2S
C -2.1981 1.6311 2.9717
H -2.6735 1.8978 3.9029
H -0.6808 2.4806 1.5959
C -0.9270 0.8210 3.0449
C 2.2506 0.3859 -3.1774
C -0.7906 -1.1540 -0.1800
N 2.2026 1.6085 -2.3755
O -2.3863 -0.0936 -1.9189
H 3.2509 -0.0479 -3.2620
H -2.8736 1.4016 2.1607
H -0.5633 0.6011 4.0388
H -0.0016 -3.1206 -0.4943
H 1.9024 0.6277 -4.1807
O -1.2099 -2.2215 -2.4884
S -1.2342 -0.9333 -1.8758
H 1.2946 -1.5492 -3.1758
C -0.1631 -2.3283 0.2212
H 2.6139 2.3843 -2.8741
N -0.0231 -0.0715 -2.5398
H -1.5585 0.7612 0.3632
H 1.6661 -0.9117 -1.5667
H -0.4700 2.9776 3.3359
C 0.2147 -2.4567 1.5525
H 0.6945 -3.3642 1.8906
C -0.0319 -1.4279 2.4536
H 2.7308 1.4934 -1.5203
C -0.6648 -0.2482 2.0535
C -1.0437 -0.1226 0.7172
C -0.8898 2.2727 2.6350
H 0.2624 -1.5413 3.4888
C 1.3170 -0.6446 -2.5723
H -0.0166 0.8926 -2.2244
SMILES: NCCNS(=O)(=O)c1cccc(C2CC2)c1